Isomers, calculated (isolated molecules, 298.15 K):

**C7H9NO2 (±0.8 kJ/mol)**

isomer: ΔH relative to the lowest isomer listed (kJ/mol)
N#CCC/C(O)=C\[C@@H]1CO1: 22
N#CCC/C(O)=C/[C@@H]1CO1: 0

**C16H30N2O2S3 (±1.4 kJ/mol)**

CO[C@@]1(NC(=O)[C@@H]2C[C@H](SC)CCS2)CC[C@H](S)C[C@@H](CN)C1: 12
CO[C@@]1(NC(=O)[C@@H]2C[C@H](SC)CCS2)CC[C@@H](S)C[C@H](CN)C1: 8
CO[C@@]1(NC(=O)[C@@H]2C[C@H](SC)CCS2)CC[C@@H](S)C[C@@H](CN)C1: 3
CO[C@@]1(NC(=O)[C@H]2C[C@@H](SC)CCS2)CC[C@@H](S)C[C@@H](CN)C1: 0

**C10H12O (±0.9 kJ/mol)**

Cc1cccc(/C=C\CO)c1: 9
Cc1cccc(/C=C/CO)c1: 0

**C14H16N2O (±1.1 kJ/mol)**

C=CCC/C(=N/Cc1ccc(C#N)cc1)OC: 15
C=CCC/C(=N\Cc1ccc(C#N)cc1)OC: 0

**C14H18N4OS (±1.3 kJ/mol)**

c1nc2cc(O[C@@H]3CSC[C@H]4NCNC[C@@H]43)ccc2[nH]1: 38
c1nc2cc(O[C@@H]3CSC[C@@H]4NCNC[C@H]43)ccc2[nH]1: 18
c1nc2cc(O[C@@H]3CSC[C@@H]4NCNC[C@@H]43)ccc2[nH]1: 14
c1nc2cc(O[C@@H]3CSC[C@H]4NCNC[C@H]43)ccc2[nH]1: 0

**C16H29N3O2SSi (±4 kJ/mol)**

CC(=O)S[C@@H]1CC[C@@](N(CCN)c2ccco2)([Si](C)(C)C)NC1: 109
C[Si](C)(C)[C@@H]1[C@H](Cc2ccccn2)CCC[C@@H](N)[C@H]1S(N)(=O)=O: 0

**C8H9F3O3 (±1 kJ/mol)**

C=C(CO/C=C\OC(F)(F)F)[C@@H]1CO1: 1
C=C(CO/C=C/OC(F)(F)F)[C@@H]1CO1: 0

**C8H18N2 (±0.8 kJ/mol)**

CN(C)[C@@H]1CCC[C@@H](N)C1: 3
CN(C)[C@@H]1CCC[C@H](N)C1: 0